Calculated forces (hartree/bohr, ±0.00018) and positions (bohr), a distorted molecule. Atoms in the order of the SMILES, hydrogens last

## CS(=O)(=O)[C@@H]1CCC[C@H]1P(=O)(O)O

Energy above the relaxed shape: 0.0093 hartree

Forces:
C1 -0.0002 0.0003 0.0006
S2 -0.0016 -0.0033 -0.0006
O3 0.0003 0.0003 0.0000
O4 -0.0011 0.0005 -0.0010
C5 0.0025 0.0143 -0.0002
C6 0.0074 -0.1171 0.0146
C7 -0.0049 0.0141 0.0012
C8 -0.0035 0.0038 0.0035
C9 0.0010 0.0026 0.0026
P10 -0.0003 -0.0002 0.0007
O11 0.0001 0.0001 -0.0002
O12 0.0001 -0.0004 -0.0002
O13 0.0000 0.0002 -0.0001
H14 0.0002 0.0001 -0.0001
H15 0.0000 0.0000 -0.0001
H16 -0.0002 0.0000 -0.0001
H17 0.0016 0.0009 0.0012
H18 -0.0037 0.0700 -0.0069
H19 0.0000 0.0130 -0.0137
H20 0.0023 -0.0011 -0.0011
H21 -0.0001 0.0002 -0.0002
H22 0.0002 0.0010 0.0005
H23 -0.0001 -0.0001 -0.0002
H24 0.0001 0.0003 -0.0001
H25 -0.0001 0.0005 0.0001
H26 0.0000 0.0001 0.0000

Positions:
C1 -3.838 4.617 0.895
S2 -2.183 2.663 -1.233
O3 -0.507 4.198 -2.707
O4 -4.047 1.137 -2.525
C5 -0.389 0.611 0.723
C6 1.785 2.135 2.093
C7 4.205 0.902 0.921
C8 3.471 -1.798 0.232
C9 0.839 -1.468 -0.941
P10 -1.040 -4.321 -0.946
O11 -1.875 -5.005 1.601
O12 -3.096 -3.924 -3.041
O13 0.691 -6.401 -2.242
H14 -5.057 3.449 2.065
H15 -4.960 5.884 -0.271
H16 -2.500 5.686 2.026
H17 -1.736 -0.229 2.041
H18 1.683 4.017 1.932
H19 1.699 1.493 4.106
H20 4.660 1.953 -0.791
H21 5.817 1.006 2.195
H22 4.775 -2.707 -1.071
H23 3.335 -2.957 1.936
H24 1.058 -0.789 -2.879
H25 -3.776 -2.211 -3.040
H26 0.979 -7.772 -1.086